## Electron affinities of radicals (computed, gas phase, 298.15 K, ±0.5 kcal/mol)

radical: anion, electron affinity (kcal/mol)
CC1[CH]C(=O)N(Cl)C1: CC1[CH-]C(=O)N(Cl)C1, 47.0
[C]#CCC=CCBr: [C-]#CCC=CCBr, 72.5
CCOC(=O)CO[O]: CCOC(=O)CO[O-], 39.1
CCOC1CCCC1[S]: CCOC1CCCC1[S-], 51.8